## Geometry and vibrations (computed, isolated molecules, Å, at the energy minimum)

### C#Cc1cc(N)n[nH]1, C5H5N3

13
C#Cc1cc(N)n[nH]1
H 2.9028 0.3452 -1.6830
N 1.3676 -0.9518 -0.2572
C -1.8967 -0.3256 1.0994
N 2.2117 0.9817 -1.3182
C -0.6415 -0.2227 0.4497
N 0.2391 -1.2495 0.4175
C -2.9636 -0.4282 1.6537
H -3.9043 -0.5125 2.1383
H 0.1232 -2.1599 0.8199
C 1.1969 0.3061 -0.6482
C -0.0493 0.8210 -0.2360
H 1.8714 1.5939 -2.0411
H -0.4573 1.8021 -0.3947

Vibrational wavenumbers, cm⁻¹: 129, 142, 240, 307, 371, 401, 494, 528, 542, 610, 665, 680, 684, 735, 763, 796, 1000, 1042, 1101, 1179, 1216, 1308, 1434, 1498, 1540, 1603, 1657, 2177, 3276, 3463, 3558, 3660, 3693
Zero-point energy: 60.7 kcal/mol
Entropy at 298.15 K (vibrations below 60 cm^-1 counted as 60): 347.7 J/(mol K)
Rotational constants (GHz): 7.533, 1.289, 1.102

### C#Cc1cc(OC(C)=O)[nH]n1, C7H6N2O2

17
C#Cc1cc(OC(C)=O)[nH]n1
H 3.3324 1.0639 -1.6380
H 3.2414 2.1125 -0.2305
N -2.2223 -0.2892 0.0962
H -3.6345 -3.8523 2.5276
O 1.2276 0.4635 -0.2648
O 0.4301 2.1700 -1.5147
H 2.8966 2.7803 -1.8461
H 0.4822 -1.7930 1.2850
N -1.1933 0.4413 -0.3663
C -1.6475 -1.2614 0.8077
C 1.3583 1.5712 -1.0428
H -1.3384 1.2494 -0.9437
C -0.2385 -1.1590 0.8049
C 2.8046 1.9110 -1.2062
C -3.0640 -3.1073 2.0317
C -2.4327 -2.2513 1.4637
C -0.0020 -0.0494 0.0364

Vibrational wavenumbers, cm⁻¹: 45, 61, 90, 116, 150, 209, 320, 337, 353, 469, 529, 559, 582, 610, 624, 647, 672, 692, 714, 768, 796, 927, 995, 1025, 1060, 1072, 1162, 1179, 1266, 1293, 1406, 1418, 1472, 1479, 1487, 1502, 1611, 1811, 2184, 3070, 3146, 3189, 3291, 3465, 3675
Zero-point energy: 76.5 kcal/mol
Entropy at 298.15 K (vibrations below 60 cm^-1 counted as 60): 421.2 J/(mol K)
Rotational constants (GHz): 4.718, 0.534, 0.481

### C#Cc1cc(S)n[nH]1, C5H4N2S

12
C#Cc1cc(S)n[nH]1
C -0.3597 -1.3810 -0.7093
C -0.1587 -0.0226 -1.0217
H -0.2146 0.4612 -1.9791
H -0.7743 -3.6122 -0.9175
N 0.0891 -0.4223 1.1169
H 0.2532 -0.3390 2.1029
C 0.6797 3.0512 0.8381
H 0.9008 4.0576 1.0940
S -0.7650 -2.6495 -1.8452
C 0.4277 1.9103 0.5375
N -0.2091 -1.6221 0.5902
C 0.1311 0.5685 0.1933

Vibrational wavenumbers, cm⁻¹: 114, 128, 148, 260, 274, 427, 435, 510, 516, 617, 636, 678, 682, 687, 805, 917, 977, 1040, 1129, 1187, 1280, 1388, 1426, 1472, 1580, 2179, 2717, 3280, 3462, 3681
Zero-point energy: 49.5 kcal/mol
Entropy at 298.15 K (vibrations below 60 cm^-1 counted as 60): 362.0 J/(mol K)
Rotational constants (GHz): 6.810, 0.903, 0.797

### C#Cc1cc(SC)[nH]n1, C6H6N2S

15
C#Cc1cc(SC)[nH]n1
N -0.3060 1.1704 1.8519
H 1.0769 -2.2220 -1.4439
C 1.8432 -1.4848 -1.6681
S 2.4490 -0.7233 -0.1567
H -4.6507 1.5950 0.6040
C -3.6180 1.3597 0.6708
C 0.9599 -0.0102 0.4002
C -1.0597 0.7734 0.8277
N 0.9137 0.6804 1.5653
H -0.6760 -0.4101 -1.0309
C -2.4432 1.1023 0.7620
H 2.6996 -1.9776 -2.1202
H 1.6683 0.8497 2.2045
C -0.3168 0.0261 -0.1180
H 1.4598 -0.7292 -2.3487

Vibrational wavenumbers, cm⁻¹: 27, 114, 116, 202, 205, 258, 344, 427, 450, 510, 541, 622, 638, 665, 671, 703, 746, 788, 984, 994, 999, 1012, 1131, 1184, 1262, 1359, 1406, 1441, 1470, 1474, 1494, 1560, 2182, 3054, 3149, 3159, 3284, 3464, 3675
Zero-point energy: 68.3 kcal/mol
Entropy at 298.15 K (vibrations below 60 cm^-1 counted as 60): 392.8 J/(mol K)
Rotational constants (GHz): 3.821, 0.766, 0.641

### C#Cc1cc([N+](=O)[O-])[nH]n1, C5H3N3O2

13
C#Cc1cc([N+](=O)[O-])[nH]n1
N 0.3144 -1.4003 0.4976
C -0.1203 0.7753 -0.0281
H 0.9251 0.6331 4.5156
N -0.6035 0.3092 -2.4899
C 0.7275 0.4037 3.4980
H -0.2579 1.8370 0.0456
C 0.2394 -0.1482 0.9764
C 0.5066 0.1303 2.3454
O -0.6397 -0.6255 -3.2839
C -0.2541 -0.0143 -1.1402
O -0.8363 1.4780 -2.7441
N 0.0095 -1.2882 -0.7931
H -0.0106 -2.0901 -1.3994

Vibrational wavenumbers, cm⁻¹: 82, 120, 122, 230, 230, 395, 449, 493, 566, 577, 632, 638, 650, 683, 709, 763, 833, 849, 989, 1036, 1126, 1199, 1280, 1359, 1412, 1467, 1513, 1582, 1603, 2189, 3299, 3463, 3658
Zero-point energy: 51.7 kcal/mol
Entropy at 298.15 K (vibrations below 60 cm^-1 counted as 60): 376.6 J/(mol K)
Rotational constants (GHz): 4.497, 0.769, 0.656